# Calculated reaction enthalpies from bond strengths (gas phase, 298.15 K, bond dissociation enthalpies in kcal/mol, ±0.5 kcal/mol)

CP(C)n1cnnc1 + hydrogen ([H][H]) -> CPC + c1nnc[nH]1; broken P-N in CP(C)n1cnnc1 81.5, H-H in hydrogen ([H][H]) 104.1; formed P-H in CPC 80.1, N-H in c1nnc[nH]1 103.4; ΔH 185.6 - 183.5 = 2.1 kcal/mol